Computed electron affinities of radicals (isolated molecules, 298.15 K, ±0.6 kcal/mol):

radical	anion	electron affinity (kcal/mol)
[NH]CN=CCN	[NH-]CN=CCN	26.8
[NH]CC=NCN	[NH-]CC=NCN	27.1
[CH2]S(=O)C(C=C)P(C)C	C=CC(P(C)C)S([CH2-])=O	44.0
C=C[C](P(C)C)S(C)=O	C=C[C-](P(C)C)S(C)=O	45.2
CC(C)(C)c1cccc(C[CH]S(C)(=O)=O)c1	CC(C)(C)c1cccc(C[CH-]S(C)(=O)=O)c1	48.5
[CH2]S(=O)(=O)CCc1cccc(C(C)(C)C)c1	[CH2-]S(=O)(=O)CCc1cccc(C(C)(C)C)c1	52.0
[CH2]C(=O)Nc1cc(C=O)cc(OC(C)=O)c1	[CH2-]C(=O)Nc1cc(C=O)cc(OC(C)=O)c1	52.3
[CH2]C(=O)Oc1cc(C=O)cc(NC(C)=O)c1	[CH2-]C(=O)Oc1cc(C=O)cc(NC(C)=O)c1	58.7
CC(=O)[N]c1cc(C=O)cc(OC(C)=O)c1	CC(=O)[N-]c1cc(C=O)cc(OC(C)=O)c1	74.2
[C]#Cc1ccnc(SC)n1	[C-]#Cc1ccnc(SC)n1	88.5